Arch cut from different solids and heated, 1.5 ps at each temperature, computed:

| cut from | atoms | 300 K | 700 K | 1100 K | 1600 K | 2200 K |
| --- | --- | --- | --- | --- | --- | --- |
| copper chloride | Cu11Cl11 | loses its shape without heat | loses its shape without heat | loses its shape without heat | loses its shape without heat | loses its shape without heat |
| silicon carbide | C9H32Si9 | holds its shape | holds its shape | holds its shape | holds its shape | bends but holds |
| silver | Ag28 | loses its shape without heat | loses its shape without heat | loses its shape without heat | loses its shape without heat | loses its shape without heat |
| germanium | Ge34H52 | holds its shape | holds its shape | holds its shape | bends but holds | bends but holds |
| table salt | Na12Cl12 | bends but holds | bends but holds | folds up | loses a piece | loses its order and sheds a piece |
| magnesium oxide | Mg13O13 | loses its shape without heat | loses its shape without heat | loses its shape without heat | loses its shape without heat | loses its shape without heat |
| gallium nitride | Ga10N10 | loses its shape without heat | loses its shape without heat | loses its shape without heat | loses its shape without heat | loses its shape without heat |
| copper | Cu24 | loses its shape without heat | loses its shape without heat | loses its shape without heat | loses its shape without heat | loses its shape without heat |
| gold | Au34 | loses its shape without heat | loses its shape without heat | loses its shape without heat | loses its shape without heat | loses its shape without heat |
| silicon | H40Si25 | bends but holds | holds its shape | holds its shape | holds its shape | bends but holds |
| cubic boron nitride | B12H40N12 | loses its shape without heat | loses its shape without heat | loses its shape without heat | loses its shape without heat | loses its shape without heat |
| calcium oxide | Ca15O15 | bends but holds | bends but holds | bends but holds | folds up | bends but holds |
| potassium bromide | K17Br17 | loses its shape without heat | loses its shape without heat | loses its shape without heat | loses its shape without heat | loses its shape without heat |
| silver chloride | Ag10Cl10 | loses its shape without heat | loses its shape without heat | loses its shape without heat | loses its shape without heat | loses its shape without heat |
| diamond | C15H24 | holds its shape | holds its shape | holds its shape | holds its shape | holds its shape |
| lithium fluoride | Li15F15 | loses its shape without heat | loses its shape without heat | loses its shape without heat | loses its shape without heat | loses its shape without heat |
| zinc sulfide | Zn10S10 | loses its shape without heat | loses its shape without heat | loses its shape without heat | loses its shape without heat | loses its shape without heat |

* * *

Chain link cut from calcium oxide, Ca21O21:

Root-mean-square spreads of the atoms along three axes (Å): as cut 5.4 × 4.8 × 0.0, relaxed 4.4 × 2.8 × 1.6

Energy released: 36.4 eV, ±2%

* * *

Dog cut from calcium oxide, Ca30O30, heated, 1.5 ps at each temperature:

temperature (K)  bonds left from before heating  pieces  outcome
300              100%                            1       holds its shape
700              98%                             1       holds its shape
1100             95%                             1       holds its shape
1600             90%                             1       bends but holds
2200             87%                             1       bends but holds

* * *

House cut from silicon carbide, C17H32Si18, heated, 1.5 ps at each temperature:

temperature (K)  bonds left from before heating  pieces  outcome
300              100%                            1       holds its shape
700              100%                            1       holds its shape
1100             100%                            1       holds its shape
1600             100%                            1       holds its shape
2200             100%                            1       holds its shape

* * *

Snowman cut from magnesium oxide, Mg12O12:

Root-mean-square spreads of the atoms along three axes (Å): as cut 3.4 × 1.3 × 1.3, relaxed 2.5 × 1.5 × 1.3

Energy released: 21.2 eV, ±2%

* * *

Starfish cut from germanium, Ge16H20, heated, 1.5 ps at each temperature:

| temperature (K) | bonds left from before heating | pieces | outcome |
| --- | --- | --- | --- |
| 300 | 100% | 1 | holds its shape |
| 700 | 100% | 1 | holds its shape |
| 1100 | 100% | 1 | holds its shape |
| 1600 | 100% | 1 | holds its shape |
| 2200 | 90% | 1 | bends but holds |

Relaxed (Å):
Ge (-2.69, -0.08, 2.90); Ge (-1.53, -1.37, 1.23); Ge (-0.82, 0.76, 4.18); Ge (-0.10, -2.69, 2.66); Ge (-0.14, 0.05, -0.16); Ge (-0.12, 2.67, 2.88); Ge (1.48, -4.07, 1.49); Ge (1.26, -1.37, -1.53); Ge (0.93, -0.94, 3.97); Ge (1.19, 1.56, 1.19); Ge (2.67, -2.70, -0.08); Ge (2.95, -0.09, -2.67); Ge (2.58, 0.17, 2.60); Ge (2.90, 2.67, -0.10); Ge (3.97, -0.94, 0.96); Ge (4.21, 0.75, -0.78); H (-3.50, 1.08, 2.32); H (-3.62, -0.97, 3.71); H (-2.45, -2.22, 0.35); H (-1.16, 1.08, 5.64); H (-0.99, -3.55, 3.57); H (-1.05, 0.88, -1.08); H (0.78, 3.64, 3.65); H (-1.33, 3.42, 2.34); H (0.73, -5.17, 0.73); H (2.44, -4.73, 2.47); H (0.39, -2.23, -2.46); H (1.45, -1.42, 5.32); H (3.59, -3.56, -0.95); H (3.77, -0.99, -3.58); H (2.38, 1.07, -3.48); H (3.44, 1.10, 3.47); H (3.66, 3.63, 0.81); H (2.37, 3.42, -1.32); H (5.31, -1.43, 1.51); H (5.67, 1.08, -1.10)